Tautomeric equilibria (computed, gas phase, 298.15 K, ±1.4 to 3 kJ/mol)

| tautomer A | tautomer B | ΔH (A to B) (kJ/mol) | ΔG (A to B) (kJ/mol) | B at equilibrium (%) |
| --- | --- | --- | --- | --- |
| O=C(O)C=C1C=CNC(C(F)(F)F)=N1 | O=C(O)Cc1ccnc(C(F)(F)F)n1 | -47.0 | -47.2 | >99 |
| OC(O)=Cc1ccnc(C(F)(F)F)n1 | O=C(O)Cc1ccnc(C(F)(F)F)n1 | -27.0 | -31.1 | >99 |
| O=C(O)C=C1C=CN=C(C(F)(F)F)N1 | O=C(O)Cc1ccnc(C(F)(F)F)n1 | -12.2 | -15.6 | >99 |
| CC(O)=NC1CNc2cc3ccccc3cc21 | CC(=O)NC1CNc2cc3ccccc3cc21 | -52.3 | -59.5 | >99 |
| C=C(O)NC1CNc2cc3ccccc3cc21 | CC(=O)NC1CNc2cc3ccccc3cc21 | -104.6 | -108.4 | >99 |
| CSCC(O)=NO | CSCC(=O)NO | -11.6 | -11.0 | 99 |
| CSCC(O)N=O | CSCC(=O)NO | -109.2 | -109.1 | >99 |
| CSC=C(O)NO | CSCC(=O)NO | -98.0 | -97.3 | >99 |